Computed bond dissociation enthalpy by substituent (isolated molecules, 298.15 K, ±0.02 eV)

substituent: molecule | product | bond dissociation enthalpy (eV)
H: CSC(=O)CC1CCC1 | [CH2]SC(=O)CC1CCC1 + [H] | 4.142
dimethylphosphino: CP(C)CSC(=O)CC1CCC1 | CP(C)[CH]SC(=O)CC1CCC1 + [H] | 4.005
isopropyl: CC(C)CSC(=O)CC1CCC1 | CC(C)[CH]SC(=O)CC1CCC1 + [H] | 4.135
2-hydroxyethyl: O=C(CC1CCC1)SCCCO | O=C(CC1CCC1)S[CH]CCO + [H] | 4.260
methylsulfinyl: CS(=O)CSC(=O)CC1CCC1 | CS(=O)[CH]SC(=O)CC1CCC1 + [H] | 4.100

methyl: CC(N)c1ccccc1 | CC(N)c1cc[c]cc1 + [H] | 4.890
carboxy: NC(C(=O)O)c1ccccc1 | NC(C(=O)O)c1cc[c]cc1 + [H] | 4.899
mercapto: NC(S)c1ccccc1 | NC(S)c1cc[c]cc1 + [H] | 4.896
amino: NC(N)c1ccccc1 | NC(N)c1cc[c]cc1 + [H] | 4.892
fluoromethyl: NC(CF)c1ccccc1 | NC(CF)c1cc[c]cc1 + [H] | 4.894

dimethylamino: CSCC(C)N(C)C | CSC[C](C)N(C)C + [H] | 3.869
aminomethyl: CSCC(C)CN | CSC[C](C)CN + [H] | 4.181
benzyl: CSCC(C)Cc1ccccc1 | CSC[C](C)Cc1ccccc1 + [H] | 4.141
vinyl: C=CC(C)CSC | C=C[C](C)CSC + [H] | 3.536
methylthio: CSCC(C)SC | CSC[C](C)SC + [H] | 3.933